**Bond lengths and angles of C=C[C@H](N/C=C/OC(C)=O)NC(C)=O, calculated (gas phase, atoms numbered as in the SMILES, hydrogens last)**

bond: length (Å)
C1=C2: 1.330
C2-C3: 1.503
C3-N4: 1.458
N4-C5: 1.394
C5=C6: 1.332
C6-O7: 1.398
O7-C8: 1.352
C8-C9: 1.497
C8=O10: 1.205
C3-N11: 1.455
N11-C12: 1.369
C12-C13: 1.506
C12=O14: 1.219

angle: value (degrees)
C1-C2-C3: 124.4
C2-C3-N4: 113.5
C2-C3-N11: 109.0
N4-C3-N11: 114.0
C3-N4-C5: 119.4
N4-C5-C6: 126.5
C5-C6-O7: 118.8
C6-O7-C8: 113.8
O7-C8-C9: 111.1
O7-C8-O10: 123.3
C9-C8-O10: 125.6
C3-N11-C12: 118.7
N11-C12-C13: 114.9
N11-C12-O14: 121.5